Electron affinities of radicals, calculated (isolated molecules, 298.15 K, machine-learned potential, ±0.5 kcal/mol)

radical: anion, electron affinity (kcal/mol)
- C=C(C)C(Cl)C[CH]S(C)(=O)=O: C=C(C)C(Cl)C[CH-]S(C)(=O)=O, 55.3
- [CH2]S(=O)(=O)CCC(Cl)C(=C)C: C=C(C)C(Cl)CCS([CH2-])(=O)=O, 57.7